## Electron affinities of radicals, computed (isolated molecules, 298.15 K, from a machine-learned potential, ±0.5 kcal/mol)

| radical | anion | electron affinity (kcal/mol) |
| --- | --- | --- |
| CO[CH]C(=O)Nc1cccc(Cl)c1 | CO[CH-]C(=O)Nc1cccc(Cl)c1 | 38.4 |
| COCC(=O)[N]c1cccc(Cl)c1 | COCC(=O)[N-]c1cccc(Cl)c1 | 73.8 |
| CCOC1=NC=N[N]1 | CCOc1ncn[n-]1 | 68.2 |
| N#C[C](N)CC(N)=O | N#C[C-](N)CC(N)=O | 30.7 |
| N#CC(N)[CH]C(N)=O | N#CC(N)[CH-]C(N)=O | 52.1 |
| N#CC(N)CC([NH])=O | N#CC(N)CC([NH-])=O | 80.3 |
| [NH]Nc1nnc(N)o1 | [NH-]Nc1nnc(N)o1 | 20.3 |
| N[N]c1nnc(N)o1 | N[N-]c1nnc(N)o1 | 34.8 |
| [NH]c1nnc(NN)o1 | [NH-]c1nnc(NN)o1 | 49.0 |
| [C]#CCNC(=O)C(C#C)CN | [C-]#CCNC(=O)C(C#C)CN | 79.6 |
| C#CC[N]C(=O)C(C#C)CN | C#CC[N-]C(=O)C(C#C)CN | 75.3 |
| C#CCNC(=O)[C](C#C)CN | C#CCNC(=O)[C-](C#C)CN | 48.1 |
| [C]#CC(CN)C(=O)NCC#C | [C-]#CC(CN)C(=O)NCC#C | 84.9 |
| [NH]c1ccc(C=S)cc1 | [NH-]c1ccc(C=S)cc1 | 63.3 |
| [NH]c1ccc(CN(C=O)CBr)cc1 | [NH-]c1ccc(CN(C=O)CBr)cc1 | 49.3 |
| [O]B(O)c1ccc(OC(F)(F)F)cc1Cl | [O-]B(O)c1ccc(OC(F)(F)F)cc1Cl | 84.1 |
| [CH2]C(=O)N=COC(F)(F)F | [CH2-]C(=O)N=COC(F)(F)F | 56.8 |
| COC(=O)[CH]C(N)CC(C)C | COC(=O)[CH-]C(N)CC(C)C | 42.3 |
| COC(=O)CC([NH])CC(C)C | COC(=O)CC([NH-])CC(C)C | 27.3 |